# Geometry (computed, isolated molecules, Å, at the energy minimum)

31
C15H15N
C 0.2345 0.3942 -2.8903
C 0.2152 -1.4954 5.1611
H 0.7212 1.5732 1.6852
C 0.1035 0.8142 2.1453
C -1.5592 1.1448 0.2778
H -1.7295 0.0535 -1.9965
H 0.5797 -0.7753 5.8925
H 3.4367 1.1773 -3.6807
H -2.0838 -1.9153 3.7584
H 1.4607 0.4712 3.7627
C 0.5184 0.1877 3.3105
H -2.4785 0.6697 -0.0861
H -2.8200 -0.8146 1.6812
C -0.1195 -0.2686 -4.0643
C -1.4639 -1.1490 3.3109
H -1.7848 2.1922 0.4900
C -1.1061 0.4628 1.5434
H -0.5868 -2.0706 5.6194
C 1.5240 0.9165 -2.7568
C -0.2584 -0.8058 3.9130
C 2.0794 0.1122 -4.9613
C 0.7995 -0.4097 -5.0990
H 1.0338 -2.1806 4.9387
H 0.5175 -0.9261 -6.0056
N -0.5028 1.1215 -0.7200
H 2.7967 0.0037 -5.7626
H 1.7857 1.4237 -1.8393
C -1.8813 -0.5254 2.1366
H -1.1174 -0.6763 -4.1657
C 2.4392 0.7748 -3.7880
C -0.7538 0.5195 -1.8105

Structure: Cc1ccc(C/N=C/c2ccccc2)cc1

23
C7H11NO4
H -3.0369 -1.0294 -2.6979
H -3.6400 0.5314 -2.1124
H -4.0693 -0.9422 -1.2539
C 0.5752 1.3990 0.8156
O -2.2309 0.1591 0.2477
H -0.4409 1.5605 1.1743
H 1.1552 -1.8377 0.5330
C 2.6603 0.1449 1.3290
H 1.1518 -0.6211 -1.4564
H -0.4458 -1.2155 0.9997
C 0.5294 -0.9526 0.6035
C -3.2770 -0.4493 -1.8098
H 0.8978 0.0757 2.5132
C -2.0967 -0.2539 -0.8902
C 0.3764 -0.2837 -0.7709
O 0.5703 1.1102 -0.5783
O 3.2274 1.0204 2.1848
O 3.3055 -0.5160 0.5573
N -0.8812 -0.5722 -1.4232
H 1.1809 2.2880 0.9704
H -0.8487 -0.7407 -2.4121
H 4.1777 0.9868 2.0181
C 1.1594 0.1382 1.4586

Structure: CC(=O)N[C@@H]1C[C@@H](C(=O)O)CO1

22
C8H12OS
H 1.2589 1.5324 1.7836
C -0.8224 0.6670 -2.9820
H -1.2322 -0.5133 -1.1531
H -1.3351 1.3767 1.8871
H -1.4796 -1.4004 -3.4694
H -2.1854 0.2362 2.9653
C -0.4506 -0.2665 -1.8573
H 1.7195 0.0503 -1.9681
C -1.2951 0.3981 2.3636
H -1.1831 -0.3936 1.6261
H -0.0640 1.3578 -3.3187
H -1.8305 1.0509 -3.0004
C -0.6143 -0.7914 -3.2604
H 0.2853 -1.0809 -3.7827
C 1.1861 -0.3778 -0.0173
H 1.6620 -1.5437 1.6367
C 1.4113 0.5600 2.2515
C 0.9097 -0.1831 -1.2827
C 1.4445 -0.5536 1.2547
S 0.0957 0.3422 3.4957
O 0.1948 -1.0553 3.9813
H 2.3243 0.5880 2.8467

Structure: C[S@@](=O)CC=C=CC1CC1

34
C13H14N4O3
N -1.8014 -0.7894 0.7089
C 2.6345 -0.6326 -3.3533
C 0.8838 0.6413 0.2347
C 2.0814 -0.1942 -2.1558
C 0.5031 -0.4752 -4.4298
O 0.1133 0.5530 -0.9601
C -0.0850 0.9808 1.3519
H 0.1622 -0.8438 4.3969
C -0.0993 1.2038 3.7938
O -2.1433 -0.1139 -2.2408
C -1.0401 -0.1353 1.6141
H -0.9367 1.9105 3.7144
H 2.7129 -0.0718 -1.2903
H 0.5483 1.5374 4.6031
H -1.8535 -0.6277 -0.2852
C -1.3067 -0.6894 2.8439
H 1.6437 1.4214 0.1327
O -1.9596 0.7223 -4.2277
H 1.3674 -0.3120 0.4528
C -0.6524 -0.1860 4.0887
H -1.3631 -0.1290 4.9142
N -1.4892 0.2104 -3.2240
H -0.6441 1.8821 1.0602
H 1.2132 2.0477 2.4868
H -0.1389 -0.5584 -5.2934
C -2.2594 -1.6921 2.5711
H 3.6909 -0.8565 -3.3893
H 2.2908 -1.1161 -5.4207
H -2.7421 -2.3709 3.2539
C 0.7188 0.0940 -2.0708
N -2.5562 -1.7473 1.2753
N 0.7046 1.1771 2.5673
C 1.8548 -0.7771 -4.4936
C -0.0529 -0.0631 -3.2298

Structure: O=[N+]([O-])c1ccccc1OC[C@@H]1NCCc2cn[nH]c21

28
C10H16O2
H 0.5259 4.0141 2.4748
H -0.4658 2.5791 3.0547
H -0.4834 0.4979 1.7163
H 2.2640 -1.5019 -0.2230
H 1.4736 -2.4170 1.0782
H 1.2582 0.3111 1.5129
C -1.0446 0.8644 -1.0323
H 1.3752 2.6596 0.5543
H -1.1551 0.4409 -2.0378
C 0.1578 0.2350 -0.3292
C 0.0936 -1.2814 -0.3269
H 0.4113 -3.9110 -0.6222
C 0.1029 -2.0242 -1.6835
C 1.0047 -3.0974 -1.0355
H 1.8111 -3.5142 -1.6342
H 1.0404 0.5131 -0.9203
C 0.0483 3.0723 2.2392
O -0.6524 3.0514 0.9923
C 0.5411 2.2633 1.1272
H -0.8495 -2.3411 -2.1040
H -3.1925 1.3014 -0.8272
C 1.3707 -2.0661 0.0536
H 0.6524 -1.4507 -2.4329
C 0.3635 0.7752 1.0882
O -2.6205 -0.0007 0.5841
H -0.8998 1.9369 -1.1803
H -0.7488 -1.6177 0.2783
C -2.3824 0.7078 -0.3649

Structure: O=CC[C@@H](C[C@@H]1CO1)C1CCC1

38
C12H21N4P
H -3.0910 -1.0587 -0.0992
H -1.2112 -0.4843 -1.7015
H -1.5494 0.9974 0.0352
C 2.2877 4.3354 0.8316
C 2.0506 3.0451 1.0613
H 1.6760 4.9033 0.1428
H 3.0958 4.8558 1.3243
C 1.4569 1.0395 -0.3599
H -3.2182 0.5703 1.9526
H -0.6964 2.2842 1.8691
H 0.3817 2.9020 -0.2433
H 2.3001 0.5835 0.1662
H -3.1447 -0.7670 3.1132
H -2.9930 -2.4832 0.9503
C 0.7588 -4.0704 -0.7269
C -2.5508 -0.0293 2.5747
C 0.0022 1.5862 1.4129
C 0.9584 2.2552 0.4237
H 2.6825 2.5023 1.7588
H 0.2906 -1.0449 -3.6354
C -0.6974 0.5333 0.5541
H -0.2963 0.9045 -2.2855
C -0.2079 -0.0662 -1.7762
H 1.7971 1.3027 -1.3620
H 1.6811 -0.6250 -2.6472
N 0.8788 -2.7171 -0.7807
C 0.6577 -1.0053 -2.6113
H 0.8685 -4.6442 0.1758
H 0.9512 -2.0356 -0.0386
N 0.4264 -3.4831 -2.7823
C -2.4066 -1.7527 0.3927
N 0.3226 0.0956 -0.4239
P -1.2817 -0.9015 1.5706
C 0.6521 -2.3977 -2.0853
N 0.4976 -4.5573 -1.9101
H -1.8373 -2.2959 -0.3603
H -2.0715 0.6157 3.3094
H 0.5792 1.1073 2.2103

Structure: C=C[C@@H]1C[C@H](P(C)C)N(CCc2nnc[nH]2)C1